Heats of reaction, calculated (gas phase, 298.15 K, ±4 kJ/mol)

reaction: type; heat of reaction (kJ/mol); ΔG (kJ/mol)
C=C(COC=Cc1ccc(C)cc1)C(=O)O + Br -> Cc1ccc(C=COCC(CBr)C(=O)O)cc1: addition of hydrogen bromide to the C=C bond; -63; -18
C=C(COC=Cc1ccc(C)cc1)C(=O)O + [H][H] -> Cc1ccc(C=COCC(C)C(=O)O)cc1: hydrogenation of the C=C bond; -121; -87
C=C(COC=Cc1ccc(C)cc1)C(=O)O + [H][H] -> C=C(COCCc1ccc(C)cc1)C(=O)O: hydrogenation of the C=C bond; -101; -68
C=C(COC=Cc1ccc(C)cc1)C(=O)O -> C=CCOC=Cc1ccc(C)cc1 + O=C=O: loss of carbon dioxide; -16; -63
C=C(COC=Cc1ccc(F)cc1)[N+](=O)[O-] + O -> C=C(COCC(O)c1ccc(F)cc1)[N+](=O)[O-]: addition of water to the C=C bond; -24; 23
C=C(COC=Cc1ccc(F)cc1)[N+](=O)[O-] + O[N+](=O)[O-] -> C=C(COC=Cc1ccc(F)c([N+](=O)[O-])c1)[N+](=O)[O-] + O: nitration of the aromatic ring with nitric acid; -95; -90
C=C(COC=Cc1ccc(F)cc1)[N+](=O)[O-] + BrBr -> C=C(COC(Br)C(Br)c1ccc(F)cc1)[N+](=O)[O-]: addition of bromine to the C=C bond; -106; -57
C=C(COC=Cc1ccc(F)cc1)[N+](=O)[O-] + Cl -> C=C(COC(Cl)Cc1ccc(F)cc1)[N+](=O)[O-]: addition of hydrogen chloride to the C=C bond; -63; -17
C=C(COC=Cc1ccc(OC)cc1)C(F)F + C=CC=C -> COc1ccc(C=COCC2(C(F)F)CC=CCC2)cc1: Diels-Alder reaction with 1,3-butadiene; -172; -110
C=C(COC=Cc1ccc(OC)cc1)C(F)F + C -> C=C(C)COC=Cc1ccc(OC)cc1 + FCF: exchange of groups with methane; 23; 12
C=C(COC=Cc1ccc(OC)cc1)C(F)F + ClCl -> C=C(COC=Cc1ccc(OCCl)cc1)C(F)F + Cl: chlorination of a saturated carbon; -125; -124
C=C(COC=Cc1ccc(OC)cc1)C(F)F + ClCl -> C=C(COC=Cc1ccc(OC)cc1Cl)C(F)F + Cl: chlorination of the aromatic ring; -121; -118
C=C(COC=Cc1ccccc1)c1cccs1 + O -> C=C(COC(O)Cc1ccccc1)c1cccs1: addition of water to the C=C bond; -59; -13
C=C(COC=Cc1ccccc1)c1cccs1 + Br -> C=C(COC(Br)Cc1ccccc1)c1cccs1: addition of hydrogen bromide to the C=C bond; -76; -30
C=C(COC=Cc1ccccc1)c1cccs1 + ClCl -> C=C(COC=Cc1ccccc1Cl)c1cccs1 + Cl: chlorination of the aromatic ring; -119; -117
C=C(COC=Cc1ccccc1)c1cccs1 + O[N+](=O)[O-] -> C=C(COC=Cc1ccccc1)c1ccc([N+](=O)[O-])s1 + O: nitration of the aromatic ring with nitric acid; -108; -103